Reaction thermochemistry (calculated, gas phase, 298.15 K, from a machine-learned potential, ±0.03 eV)

reaction: type | reaction enthalpy (eV)
COC(=O)c1cc(C(C)C)no1 + chlorine, ClCl ⇌ COC(=O)c1onc(C(C)C)c1Cl + hydrogen chloride, Cl: chlorination of the aromatic ring | -1.022